## Reaction thermochemistry (computed, gas phase, 298.15 K, machine-learned potential, ±2 kJ/mol)

reaction: type; ΔH (kJ/mol)
CC1CCOCC1 + chlorine, ClCl = CC1CCOC(Cl)C1 + hydrogen chloride, Cl: chlorination of a saturated carbon; -153
CC1CCOCC1 + chlorine, ClCl = CC1CCOCC1Cl + hydrogen chloride, Cl: chlorination of a saturated carbon; -141
NN1CCN(N)CC1 + chlorine, ClCl = NN1CCN(N)C(Cl)C1 + hydrogen chloride, Cl: chlorination of a saturated carbon; -139
C=CCC#COC(C)=O + hydrogen chloride, Cl = CC(=O)OC#CCCCCl: addition of hydrogen chloride to the C=C bond; -67
C=CCC#COC(C)=O + hydrogen, [H][H] = CCCC#COC(C)=O: hydrogenation of the C=C bond; -126
ON=COc1nnsn1 + hydrogen, [H][H] = ONCOc1nnsn1: hydrogenation of the C=N bond; -83
CSCSSCN + hydrogen, [H][H] = CSCS + NCS: cleavage of the disulfide with hydrogen; -14
CSCSSCN + chlorine, ClCl = NCSSCSCCl + hydrogen chloride, Cl: chlorination of a saturated carbon; -117
CC(C)N1C=CCC1 + bromine, BrBr = CC(C)N1CCC(Br)C1Br: addition of bromine to the C=C bond; -137
CC(C)N1C=CCC1 + water, O = CC(C)N1CCCC1O: addition of water to the C=C bond; -50
Nc1ccccc1Br + chlorine, ClCl = Nc1ccc(Cl)cc1Br + hydrogen chloride, Cl: chlorination of the aromatic ring; -119
Nc1ccccc1Br + nitric acid, O[N+](=O)[O-] = Nc1cccc([N+](=O)[O-])c1Br + water, O: nitration of the aromatic ring with nitric acid; -99
N#CCSCC1CC1 + hydrogen peroxide, OO = N#CCS(=O)CC1CC1 + water, O: oxidation of the sulfur atom with hydrogen peroxide; -213
N#CCSCC1CC1 + hydrogen, [H][H] = CCCCSCC#N: opening of the three-membered ring with hydrogen; -146